## Computed conformers (isolated molecules, atoms numbered as in the SMILES, hydrogens last, from a machine-learned potential, ±0.004 eV)

### CC(=O)[C@@H]1CC[C@@H]2CCC[C@@H]2CS1

conformer: shape | energy above the lowest (eV)
1: C1-C2-C4-C5 -151° | 0.000
2: C1-C2-C4-C5 -173° | 0.011
3: C1-C2-C4-C5 -151° | 0.064
4: C1-C2-C4-C5 86° | 0.124
5: C1-C2-C4-C5 -57° | 0.124

### CC(=O)[C@@H]1CC[C@@H]2CCC[C@H]2CS1

1: C1-C2-C4-C5 -150° | 0.000
2: C1-C2-C4-C5 -150° | 0.043
3: C1-C2-C4-C5 -161° | 0.049
4: C1-C2-C4-C5 67° | 0.068
5: C1-C2-C4-C5 69° | 0.090

### CS(=O)(=O)[C@@H]1CCC[C@@H]1O

1: C1-S2-C5-C6 -173°; C8-C9-O10-H22 -150°; hydrogen bond O10-H···O4 1.91 Å | 0.000
2: C1-S2-C5-C6 45°; C8-C9-O10-H22 175°; hydrogen bond O10-H···O4 2.13 Å | 0.013
3: C1-S2-C5-C6 -51°; C8-C9-O10-H22 -157°; hydrogen bond O10-H···O4 1.98 Å | 0.014
4: C1-S2-C5-C6 177°; C8-C9-O10-H22 -120°; hydrogen bond O10-H···O4 1.89 Å | 0.020
5: C1-S2-C5-C6 -158°; C8-C9-O10-H22 -50°; hydrogen bond O10-H···O3 2.15 Å | 0.027

### CS(=O)(=O)[C@@H]1CCC[C@H]1O

1: C1-S2-C5-C6 -74°; C8-C9-O10-H22 180°; hydrogen bond O10-H···O4 2.25 Å | 0.000
2: C1-S2-C5-C6 -75°; C8-C9-O10-H22 180°; hydrogen bond O10-H···O3 2.23 Å | 0.032
3: C1-S2-C5-C6 55°; C8-C9-O10-H22 175°; hydrogen bond O10-H···O4 2.21 Å | 0.058
4: C1-S2-C5-C6 178°; C8-C9-O10-H22 48° | 0.090
5: C1-S2-C5-C6 -63°; C8-C9-O10-H22 -71° | 0.095